## Calculated bond dissociation enthalpy by substituent (gas phase, 298.15 K, ±0.5 kcal/mol)

substituent: molecule, product, bond dissociation enthalpy (kcal/mol)
vinyl: C=CCC(O)(OC)OC, C=C[CH]C(O)(OC)OC + [H], 87.5
2-thienyl: COC(O)(Cc1cccs1)OC, COC(O)([CH]c1cccs1)OC + [H], 88.4
4-methylphenyl: COC(O)(Cc1ccc(C)cc1)OC, COC(O)([CH]c1ccc(C)cc1)OC + [H], 89.8
methoxycarbonyl: COC(=O)CC(O)(OC)OC, COC(=O)[CH]C(O)(OC)OC + [H], 98.3
tert-butyl: COC(O)(CC(C)(C)C)OC, COC(O)([CH]C(C)(C)C)OC + [H], 100.3
fluoromethyl: COC(O)(CCF)OC, COC(O)([CH]CF)OC + [H], 101.6
methylsulfonyl: COC(O)(CS(C)(=O)=O)OC, COC(O)([CH]S(C)(=O)=O)OC + [H], 103.7
H: COC(C)(O)OC, [CH2]C(O)(OC)OC + [H], 104.1